Bond dissociation enthalpy by substituent (computed, gas phase, 298.15 K, from a machine-learned potential, ±0.03 eV)

substituent: molecule, product, bond dissociation enthalpy (eV)
vinyl: C=CC(C)(C)Cc1ccccc1, C=C[C](C)C + [CH2]c1ccccc1, 2.632
cyano: CC(C)(C#N)Cc1ccccc1, C[C](C)C#N + [CH2]c1ccccc1, 2.940
mercapto: CC(C)(S)Cc1ccccc1, C[C](C)S + [CH2]c1ccccc1, 3.108
ethyl: CCC(C)(C)Cc1ccccc1, CC[C](C)C + [CH2]c1ccccc1, 3.233
benzyl: CC(C)(Cc1ccccc1)Cc1ccccc1, C[C](C)Cc1ccccc1 + [CH2]c1ccccc1, 3.239
bromo: CC(C)(Br)Cc1ccccc1, C[C](C)Br + [CH2]c1ccccc1, 3.295
aminomethyl: CC(C)(CN)Cc1ccccc1, C[C](C)CN + [CH2]c1ccccc1, 3.299
acetoxy: CC(=O)OC(C)(C)Cc1ccccc1, C[C](C)OC(C)=O + [CH2]c1ccccc1, 3.340